Calculated reaction enthalpies from bond strengths (gas phase, 298.15 K, bond dissociation enthalpies in kJ/mol, ±2 kJ/mol)

CSCC(=O)C(=O)CN + S → NCC(=O)C(=O)CS + CS: ΔH 19.4 kJ/mol
  broken: C-S in CSCC(=O)C(=O)CN 278.3, S-H in S 380.5
  formed: C-S in NCC(=O)C(=O)CS 279.1, S-H in CS 360.3

CCC=CCSC + N → CN + CCC=CCS: ΔH 42.6 kJ/mol
  broken: C-S in CCC=CCSC 312.9, N-H in N 448.6
  formed: C-N in CN 352.4, S-H in CCC=CCS 366.5

CCc1nc(C)c[nH]1 + CCl → CCCc1nc(C)c[nH]1 + Cl: ΔH -33.5 kJ/mol
  broken: C-H in CCc1nc(C)c[nH]1 423.3, C-Cl in CCl 349.7
  formed: C-C in CCCc1nc(C)c[nH]1 375.4, H-Cl in Cl 431.1